## Geometry and vibrations of CC(C)(C)c1coc(Cc2ccccc2)n1, C14H17NO, computed (isolated molecules, Å, at the energy minimum)

33
CC(C)(C)c1coc(Cc2ccccc2)n1
H 3.8171 1.3760 -1.4920
C 1.3314 0.9056 -0.4168
C -2.4258 -1.3439 0.6576
H -3.8640 -4.4076 0.8390
H -1.4812 0.7266 2.3297
H -1.1865 -2.5015 3.5847
H 2.0919 3.9318 -1.8098
C -1.6974 -1.3570 1.8475
H 2.8900 0.3511 -2.5998
C 2.9886 1.3616 -2.2013
C -0.8572 -0.1601 2.2313
H 2.6803 3.2806 -0.2740
H 0.4314 0.8159 -2.9972
C -2.5339 -3.5779 2.3047
H 0.7826 2.5065 -3.3835
C 1.6920 1.8236 -1.5445
H 2.8632 -0.7136 -0.1884
C 1.8643 3.2419 -0.9962
N 0.1732 1.1067 0.3398
H -2.3754 -0.4744 0.0145
H -2.5687 -4.4462 2.9472
H -0.3802 2.1099 -2.1081
H 0.9526 3.5733 -0.5019
H 3.2421 2.0258 -3.0275
C 1.9609 -0.1897 0.0617
H -3.7635 -2.4160 -0.6272
H -0.3711 -0.3427 3.1893
C 0.1726 0.1476 1.2053
O 1.2289 -0.6904 1.1078
C -1.7552 -2.4815 2.6642
C -3.2020 -2.4370 0.2962
C 0.5583 1.8122 -2.5727
C -3.2593 -3.5574 1.1205

Frequencies (harmonic, cm-1): 16, 18, 37, 70, 123, 146, 200, 229, 260, 269, 286, 287, 322, 340, 359, 367, 410, 448, 472, 497, 569, 587, 627, 685, 708, 719, 744, 777, 804, 839, 846, 860, 908, 937, 950, 958, 966, 982, 989, 1000, 1006, 1019, 1050, 1051, 1054, 1101, 1132, 1166, 1174, 1196, 1201, 1225, 1238, 1250, 1273, 1316, 1336, 1345, 1360, 1390, 1396, 1401, 1426, 1473, 1484, 1490, 1495, 1496, 1507, 1510, 1527, 1534, 1622, 1635, 1636, 1655, 3028, 3030, 3033, 3066, 3103, 3106, 3106, 3111, 3121, 3123, 3126, 3173, 3175, 3187, 3197, 3208, 3300
Zero-point energy: 175.8 kcal/mol
Entropy at 298.15 K (vibrations below 60 cm^-1 counted as 60): 509.0 J/(mol K)
Rotational constants (GHz): 1.311, 0.252, 0.239